Tautomers (calculated, gas phase, 298.15 K, machine-learned potential, ±0.02 eV):

tautomer A: tautomer B; ΔH (A to B) (eV); ΔG (A to B) (eV)
CSCOC(O)C(=O)OC(C)=O: CSCOC(=O)C(O)OC(C)=O; -0.403; -0.403
C=C(O)OC(O)=C(O)OCSC: CSCOC(=O)C(O)OC(C)=O; -2.426; -2.427
CSCOC(O)=C(O)OC(C)=O: CSCOC(=O)C(O)OC(C)=O; -1.325; -1.318
C=C(O)OC(=O)C(O)OCSC: CSCOC(=O)C(O)OC(C)=O; -1.193; -1.228
CSCOC(O)C(=O)SC: CSCOC(=O)C(O)SC; -0.164; -0.159
CSCOC(O)=C(O)SC: CSCOC(=O)C(O)SC; -1.082; -1.052
CSCOC(O)C(=O)c1ccccc1: CSCOC(=O)C(O)c1ccccc1; -0.406; -0.406
CSCOC(O)=C(O)c1ccccc1: CSCOC(=O)C(O)c1ccccc1; -1.054; -1.050
N#CC(=O)C(O)OCC(=N)O: N#CC(O)C(=O)OCC(N)=O; -1.292; -1.292
N#CC(=O)C(O)OC=C(N)O: N#CC(O)C(=O)OCC(N)=O; -1.757; -1.765
N#CC(O)=C(O)OC=C(N)O: N#CC(O)C(=O)OCC(N)=O; -1.890; -1.882
N#CC(O)=C(O)OCC(N)=O: N#CC(O)C(=O)OCC(N)=O; -0.777; -0.792
N#CC(=O)C(O)OCCc1ccccc1: N#CC(O)C(=O)OCCc1ccccc1; -0.818; -0.793
N#CC(O)=C(O)OCCc1ccccc1: N#CC(O)C(=O)OCCc1ccccc1; -0.861; -0.856
N#CC(O)=C(O)OCF: N#CC(O)C(=O)OCF; -0.770; -0.774
N#CC(=O)C(O)OCF: N#CC(O)C(=O)OCF; -0.628; -0.623